## Calculated bond dissociation enthalpy by substituent (gas phase, 298.15 K, machine-learned potential, ±0.5 kcal/mol)

substituent,molecule,product,bond dissociation enthalpy (kcal/mol)
carbamoyl,NCCOC(=S)CC(N)=O,[CH2]CN + NC(=O)CC([O])=S,65.8
H,CC(=S)OCCN,CC([O])=S + [CH2]CN,65.6
carboxy,NCCOC(=S)CC(=O)O,[CH2]CN + [O]C(=S)CC(=O)O,68.5
trifluoromethoxy,NCCOC(=S)COC(F)(F)F,[CH2]CN + [O]C(=S)COC(F)(F)F,66.2
isopropenyl,C=C(C)CC(=S)OCCN,C=C(C)CC([O])=S + [CH2]CN,64.7
4-(trifluoromethyl)phenyl,NCCOC(=S)Cc1ccc(C(F)(F)F)cc1,[CH2]CN + [O]C(=S)Cc1ccc(C(F)(F)F)cc1,67.0
phenoxy,NCCOC(=S)COc1ccccc1,[CH2]CN + [O]C(=S)COc1ccccc1,64.9